Bond dissociation enthalpy by substituent (computed, isolated molecules, 298.15 K, ±0.02 eV)

substituent: molecule, product, bond dissociation enthalpy (eV)
H: CC(=O)COC(F)(F)F, [CH2]C(=O)COC(F)(F)F + [H], 4.151
hydroxy: O=C(CO)COC(F)(F)F, O=C([CH]O)COC(F)(F)F + [H], 3.448
fluoromethyl: O=C(CCF)COC(F)(F)F, O=C([CH]CF)COC(F)(F)F + [H], 4.021
isopropenyl: C=C(C)CC(=O)COC(F)(F)F, C=C(C)[CH]C(=O)COC(F)(F)F + [H], 3.558
acetoxy: CC(=O)OCC(=O)COC(F)(F)F, CC(=O)O[CH]C(=O)COC(F)(F)F + [H], 3.910
methylsulfonyl: CS(=O)(=O)CC(=O)COC(F)(F)F, CS(=O)(=O)[CH]C(=O)COC(F)(F)F + [H], 4.349

acetamido: CC(=O)NCCCOS(C)(=O)=O, CC(=O)NC[CH]COS(C)(=O)=O + [H], 4.348
methoxy: COCCCOS(C)(=O)=O, COC[CH]COS(C)(=O)=O + [H], 4.390
H: CCCOS(C)(=O)=O, C[CH]COS(C)(=O)=O + [H], 4.290
phenyl: CS(=O)(=O)OCCCc1ccccc1, CS(=O)(=O)OC[CH]Cc1ccccc1 + [H], 4.321
hydroxy: CS(=O)(=O)OCCCO, CS(=O)(=O)OC[CH]CO + [H], 4.362
formyl: CS(=O)(=O)OCCCC=O, CS(=O)(=O)OC[CH]CC=O + [H], 4.365
methyl: CCCCOS(C)(=O)=O, CC[CH]COS(C)(=O)=O + [H], 4.330
benzyl: CS(=O)(=O)OCCCCc1ccccc1, CS(=O)(=O)OC[CH]CCc1ccccc1 + [H], 4.293